Calculated bond strengths (gas phase, 298.15 K, ±0.5 kcal/mol)

**COC1CCN(S)C1**

bond,radicals formed,bond dissociation enthalpy (kcal/mol)
C-H,COC1[CH]CN(S)C1 + [H] (hydrogen atom),99.3
C-H,[CH2]OC1CCN(S)C1 + [H] (hydrogen atom),96.0
C-H,CO[C]1CCN(S)C1 + [H] (hydrogen atom),95.5
C-H,COC1C[CH]N(S)C1 + [H] (hydrogen atom),92.6
C-H,COC1[CH]N(S)CC1 + [H] (hydrogen atom),90.6
C-O,C[O] (methoxy radical) + SN1C[CH]CC1,84.7
C-O,[CH3] (methyl radical) + [O]C1CCN(S)C1,83.9
S-H,COC1CCN([S])C1 + [H] (hydrogen atom),68.6
N-S,COC1CC[N]C1 + [SH] (sulfanyl radical),60.6

**C=COC(=O)CC(C)C**

bond,radicals formed,bond dissociation enthalpy (kcal/mol)
C-H,[CH]=COC(=O)CC(C)C + [H] (hydrogen atom),114.1
C-H,C=[C]OC(=O)CC(C)C + [H] (hydrogen atom),112.7
C-H,[CH2]C(C)CC(=O)OC=C + [H] (hydrogen atom),102.1
C-O,[CH]=C (vinyl radical) + CC(C)CC([O])=O,100.5
C-H,C=COC(=O)C[C](C)C + [H] (hydrogen atom),97.1
C-C,C=CO[C]=O + [CH2]C(C)C,94.4
C-H,C=COC(=O)[CH]C(C)C + [H] (hydrogen atom),94.0
C-C,C=COC(=O)C[CH]C + [CH3] (methyl radical),88.8
C-C,[CH2]C(=O)OC=C + C[CH]C (isopropyl radical),84.6
C-O,C=C[O] + CC(C)C[C]=O,76.3